Deprotonation enthalpies, computed (isolated molecules, 298.15 K, ±0.5 kcal/mol):

CCN(C)C(=O)CC(C)(C)C

{"ion_formed": "CCN(C)C(=O)[CH-]C(C)(C)C", "atom": "C", "deprotonation_enthalpy_kcal_per_mol": 371.6}

C#CC[SiH2]C1CCC1

{"ion_formed": "[C-]#CC[SiH2]C1CCC1", "atom": "C", "deprotonation_enthalpy_kcal_per_mol": 375.8}